Enthalpies of homolysis, calculated (gas phase, 298.15 K, ±0.018 eV)

**CC(=O)CC(=N)O**

{"bond": "C-O", "radicals_formed": "CC(=O)C[C]=N + [OH]", "enthalpy_of_homolysis_ev": 4.693}
{"bond": "O-H", "radicals_formed": "CC(=O)CC(=N)[O] + [H]", "enthalpy_of_homolysis_ev": 4.409}
{"bond": "N-H", "radicals_formed": "CC(=O)CC(=[N])O + [H]", "enthalpy_of_homolysis_ev": 4.350}
{"bond": "C-H", "radicals_formed": "[CH2]C(=O)CC(=N)O + [H]", "enthalpy_of_homolysis_ev": 4.177}
{"bond": "C-C", "radicals_formed": "[CH2]C(C)=O + N=[C]O", "enthalpy_of_homolysis_ev": 3.874}
{"bond": "C-H", "radicals_formed": "CC(=O)[CH]C(=N)O + [H]", "enthalpy_of_homolysis_ev": 3.738}
{"bond": "C-C", "radicals_formed": "[CH3] + N=C(O)C[C]=O", "enthalpy_of_homolysis_ev": 3.723}
{"bond": "C-C", "radicals_formed": "C[C]=O + [CH2]C(=N)O", "enthalpy_of_homolysis_ev": 3.326}

**CC(C=O)C=O**

{"bond": "C-H", "radicals_formed": "[CH2]C(C=O)C=O + [H]", "enthalpy_of_homolysis_ev": 4.431}
{"bond": "C-H", "radicals_formed": "CC([C]=O)C=O + [H]", "enthalpy_of_homolysis_ev": 3.855}
{"bond": "C-H", "radicals_formed": "C[C](C=O)C=O + [H]", "enthalpy_of_homolysis_ev": 3.597}
{"bond": "C-C", "radicals_formed": "[CH3] + O=C[CH]C=O", "enthalpy_of_homolysis_ev": 3.417}
{"bond": "C-C", "radicals_formed": "C[CH]C=O + [CH]=O", "enthalpy_of_homolysis_ev": 3.066}

**C#CCC(C)O**

{"bond": "C-H", "radicals_formed": "[C]#CCC(C)O + [H]", "enthalpy_of_homolysis_ev": 5.771}
{"bond": "C-C", "radicals_formed": "[C]#C + [CH2]C(C)O", "enthalpy_of_homolysis_ev": 5.512}
{"bond": "O-H", "radicals_formed": "C#CCC(C)[O] + [H]", "enthalpy_of_homolysis_ev": 4.659}
{"bond": "C-H", "radicals_formed": "C#CCC([CH2])O + [H]", "enthalpy_of_homolysis_ev": 4.465}
{"bond": "C-O", "radicals_formed": "C#CC[CH]C + [OH]", "enthalpy_of_homolysis_ev": 4.232}
{"bond": "C-H", "radicals_formed": "C#CC[C](C)O + [H]", "enthalpy_of_homolysis_ev": 4.106}
{"bond": "C-H", "radicals_formed": "C#C[CH]C(C)O + [H]", "enthalpy_of_homolysis_ev": 3.945}
{"bond": "C-C", "radicals_formed": "C#CC[CH]O + [CH3]", "enthalpy_of_homolysis_ev": 3.831}
{"bond": "C-C", "radicals_formed": "C#C[CH2] + C[CH]O", "enthalpy_of_homolysis_ev": 3.337}